Bond lengths and angles, calculated (gas phase, atoms numbered as in the SMILES, hydrogens last)

COc1ccc(F)cc1Cc1ccccc1:

bond	length (Å)
C1-O2	1.413
O2-C3	1.364
C3:C4	1.388
C4:C5	1.396
C5:C6	1.375
C6-F7	1.347
C6:C8	1.387
C8:C9	1.387
C9-C10	1.513
C10-C11	1.502
C11:C12	1.394
C12:C13	1.391
C13:C14	1.390
C14:C15	1.391
C15:C16	1.391
C9:C3	1.406
C16:C11	1.394

angle	value (degrees)
C1-O2-C3	116.9
O2-C3-C4	124.1
O2-C3-C9	115.1
C4-C3-C9	120.9
C3-C4-C5	120.0
C4-C5-C6	118.6
C5-C6-F7	119.3
C5-C6-C8	122.2
F7-C6-C8	118.5
C6-C8-C9	119.7
C8-C9-C10	122.9
C8-C9-C3	118.6
C10-C9-C3	118.5
C9-C10-C11	114.2

CC(=O)C/C=C/C=C\S(C)(=O)=O:

bond	length (Å)
C1-C2	1.506
C2=O3	1.210
C2-C4	1.520
C4-C5	1.490
C5=C6	1.340
C6-C7	1.451
C7=C8	1.343
C8-S9	1.754
S9-C10	1.767
S9=O11	1.435
S9=O12	1.433

angle	value (degrees)
C1-C2-O3	122.3
C1-C2-C4	115.9
O3-C2-C4	121.8
C2-C4-C5	113.2
C4-C5-C6	123.6
C5-C6-C7	120.5
C6-C7-C8	128.9
C7-C8-S9	126.6
C8-S9-C10	102.9
C8-S9-O11	110.5
C8-S9-O12	106.8
C10-S9-O11	107.5
C10-S9-O12	107.7
O11-S9-O12	120.1

CC(=O)C/C=C\C=C\S(C)(=O)=O:

bond	length (Å)
C1-C2	1.504
C2=O3	1.209
C2-C4	1.526
C4-C5	1.499
C5=C6	1.343
C6-C7	1.450
C7=C8	1.339
C8-S9	1.751
S9-C10	1.766
S9=O11	1.433
S9=O12	1.434

angle	value (degrees)
C1-C2-O3	123.0
C1-C2-C4	116.2
O3-C2-C4	120.8
C2-C4-C5	108.5
C4-C5-C6	126.8
C5-C6-C7	125.1
C6-C7-C8	123.1
C7-C8-S9	120.0
C8-S9-C10	103.8
C8-S9-O11	107.6
C8-S9-O12	108.2
C10-S9-O11	107.7
C10-S9-O12	107.8
O11-S9-O12	120.5